Computed effects of one substituent (gas phase, 298.15 K, ±2 kJ/mol):

Bond dissociation enthalpy

substituent	molecule	product	bond dissociation enthalpy (kJ/mol)
mercapto	CC(=O)NCCCCS	[CH2]CCNC(C)=O + [CH2]S	346.9
acetyl	CC(=O)CCCCNC(C)=O	[CH2]C(C)=O + [CH2]CCNC(C)=O	357.7
acetamido	CC(=O)NCCCCNC(C)=O	[CH2]NC(C)=O + [CH2]CCNC(C)=O	363.6
hydroxymethyl	CC(=O)NCCCCCO	[CH2]CCNC(C)=O + [CH2]CO	382.1
nitro	CC(=O)NCCCC[N+](=O)[O-]	[CH2]CCNC(C)=O + [CH2][N+](=O)[O-]	384.9

substituent	molecule	product	bond dissociation enthalpy (kJ/mol)
H	N#CCC(=O)CO	N#C[CH]C(=O)CO + [H]	373.9
isopropyl	CC(C)C(O)C(=O)CC#N	CC(C)C(O)C(=O)[CH]C#N + [H]	375.1
carboxy	N#CCC(=O)C(O)C(=O)O	N#C[CH]C(=O)C(O)C(=O)O + [H]	375.7
4-nitrophenyl	N#CCC(=O)C(O)c1ccc([N+](=O)[O-])cc1	N#C[CH]C(=O)C(O)c1ccc([N+](=O)[O-])cc1 + [H]	377.1
methoxymethyl	COCC(O)C(=O)CC#N	COCC(O)C(=O)[CH]C#N + [H]	378.2

Deprotonation enthalpy

substituent	molecule	product	deprotonation enthalpy (kJ/mol)
nitro	CC(C)(C)N1CCC([N+](=O)[O-])CC1=O	CC(C)(C)N1CC[C-]([N+](=O)[O-])CC1=O	1462.8
formyl	CC(C)(C)N1CCC(C=O)CC1=O	CC(C)(C)N1CC[C-](C=O)CC1=O	1487.2
carboxy	CC(C)(C)N1CCC(C(=O)O)CC1=O	CC(C)(C)N1CC[C-](C(=O)O)CC1=O	1509.9
cyano	CC(C)(C)N1CCC(C#N)CC1=O	CC(C)(C)N1CC[C-](C#N)CC1=O	1529.5
carbamoyl	CC(C)(C)N1CCC(C(N)=O)CC1=O	CC(C)(C)N1CC[C-](C(N)=O)CC1=O	1539.2